## Calculated bond dissociation enthalpy by substituent (isolated molecules, 298.15 K, machine-learned potential, ±0.5 kcal/mol)

substituent: molecule, product, bond dissociation enthalpy (kcal/mol)
H: CC(=O)CCN(C)C=O, [CH2]N(C=O)CCC(C)=O + [H], 94.0
phenoxy: CC(=O)CCN(C=O)COc1ccccc1, CC(=O)CCN([CH]Oc1ccccc1)C=O + [H], 96.0
propynyl: CC#CCN(C=O)CCC(C)=O, CC#C[CH]N(C=O)CCC(C)=O + [H], 82.2
trimethylsilyl: CC(=O)CCN(C=O)C[Si](C)(C)C, CC(=O)CCN([CH][Si](C)(C)C)C=O + [H], 89.4
bromo: CC(=O)CCN(C=O)CBr, CC(=O)CCN([CH]Br)C=O + [H], 97.1
fluoro: CC(=O)CCN(C=O)CF, CC(=O)CCN([CH]F)C=O + [H], 101.0
amino: CC(=O)CCN(C=O)CN, CC(=O)CCN([CH]N)C=O + [H], 91.1
hydroxy: CC(=O)CCN(C=O)CO, CC(=O)CCN([CH]O)C=O + [H], 93.6